**Bond dissociation enthalpies (calculated, gas phase, 298.15 K, from a machine-learned potential, ±1.8 kJ/mol)**

**CO[SiH2][N+](=O)[O-]**

bond: radicals formed | bond dissociation enthalpy (kJ/mol)
N-Si: CO[SiH2] + O=[N+][O-] | 297.5
Si-H: CO[SiH][N+](=O)[O-] + hydrogen atom, [H] | 392.2
C-O: methyl radical, [CH3] + [O][SiH2][N+](=O)[O-] | 410.8
C-H: [CH2]O[SiH2][N+](=O)[O-] + hydrogen atom, [H] | 413.7
O-Si: methoxy radical, C[O] + O=[N+]([O-])[SiH2] | 498.1

**OCC=NCBr**

C-Br: [CH2]N=CCO + bromine atom, [Br] | 243.2
C-N: [N]=CCO + [CH2]Br | 320.2
C-H: O[CH]C=NCBr + hydrogen atom, [H] | 323.6
C-O: hydroxyl radical, [OH] + [CH2]C=NCBr | 350.9
C-H: OCC=N[CH]Br + hydrogen atom, [H] | 366.1
C-C: [CH2]O + [CH]=NCBr | 377.5
C-H: OC[C]=NCBr + hydrogen atom, [H] | 418.0
O-H: [O]CC=NCBr + hydrogen atom, [H] | 454.0

**C#CN1CCC(C=C)C1**

C-H: C#CN1CC[C](C=C)C1 + hydrogen atom, [H] | 345.6
C-H: C#CN1[CH]C(C=C)CC1 + hydrogen atom, [H] | 381.5
C-H: C#CN1[CH]CC(C=C)C1 + hydrogen atom, [H] | 382.4
C-H: C#CN1C[CH]C(C=C)C1 + hydrogen atom, [H] | 410.4
C-C: C#CN1C[CH]CC1 + vinyl radical, [CH]=C | 411.8
C-H: C#CN1CCC([C]=C)C1 + hydrogen atom, [H] | 452.6
C-H: [CH]=CC1CCN(C#C)C1 + hydrogen atom, [H] | 465.9
C-H: [C]#CN1CCC(C=C)C1 + hydrogen atom, [H] | 467.1
C-N: [C]#C + C=CC1CC[N]C1 | 468.3

**CC(=O)OC(C)CF**

C-O: CC([O])=O + C[CH]CF | 374.0
C-C: CC(=O)O[CH]CF + methyl radical, [CH3] | 374.6
C-C: C[CH]OC(C)=O + [CH2]F | 377.2
C-C: methyl radical, [CH3] + CC(CF)O[C]=O | 396.1
C-H: [CH2]C(=O)OC(C)CF + hydrogen atom, [H] | 414.2
C-H: C[C](CF)OC(C)=O + hydrogen atom, [H] | 414.3
C-H: CC(=O)OC(C)[CH]F + hydrogen atom, [H] | 417.6
C-O: acetyl radical, C[C]=O + CC([O])CF | 422.5
C-H: [CH2]C(CF)OC(C)=O + hydrogen atom, [H] | 432.6
C-F: [CH2]C(C)OC(C)=O + fluorine atom, [F] | 471.4